# Tautomers (calculated, gas phase, 298.15 K, ±2 kJ/mol)

tautomer A	tautomer B	ΔH (A to B) (kJ/mol)	ΔG (A to B) (kJ/mol)
N=C(O)c1ccccc1C1CC1	NC(=O)c1ccccc1C1CC1	-48	-49
N=C(O)c1ccccc1C=O	NC(=O)c1ccccc1C=O	-49	-48
N=C(O)c1ccccc1CO	NC(=O)c1ccccc1CO	-58	-59
N=C(O)c1ccccc1Cc1ccccc1	NC(=O)c1ccccc1Cc1ccccc1	-56	-55